**Calculated electron affinities of radicals (gas phase, 298.15 K, ±0.5 kcal/mol)**

radical,anion,electron affinity (kcal/mol)
[CH2]C(=O)NC=CC=[N+]=[N-],[CH2-]C(=O)NC=CC=[N+]=[N-],47.7
CC(=O)[N]C=CC=[N+]=[N-],CC(=O)[N-]C=CC=[N+]=[N-],52.0